Deprotonation enthalpies, computed (gas phase, 298.15 K, machine-learned potential, ±2 kJ/mol)

COc1ncc(C(C)=O)cn1:

| ion formed | atom | deprotonation enthalpy (kJ/mol) |
| --- | --- | --- |
| [CH2-]C(=O)c1cnc(OC)nc1 | C | 1486.8 |

COc1ncc(CO)cn1:

| ion formed | atom | deprotonation enthalpy (kJ/mol) |
| --- | --- | --- |
| COc1ncc(C[O-])cn1 | O | 1514.9 |

COc1ncc(NC(C)=O)cn1:

| ion formed | atom | deprotonation enthalpy (kJ/mol) |
| --- | --- | --- |
| COc1ncc([N-]C(C)=O)cn1 | N | 1422.0 |
| [CH2-]C(=O)Nc1cnc(OC)nc1 | C | 1516.4 |

COc1ncc(O)cn1:

| ion formed | atom | deprotonation enthalpy (kJ/mol) |
| --- | --- | --- |
| COc1ncc([O-])cn1 | O | 1421.6 |

COc1ncc(OC(C)=O)cn1:

| ion formed | atom | deprotonation enthalpy (kJ/mol) |
| --- | --- | --- |
| [CH2-]C(=O)Oc1cnc(OC)nc1 | C | 1488.4 |